**Calculated enthalpies of homolysis (gas phase, 298.15 K, some bonds left out, ±0.02 eV)**

Cc1ccc(C(=O)C2CC2)cc1:

{"bond": "C-C", "radicals_formed": "[CH3] (methyl radical) + O=C(c1cc[c]cc1)C1CC1", "enthalpy_of_homolysis_ev": 4.499}
{"bond": "C-C", "radicals_formed": "Cc1cc[c]cc1 + O=[C]C1CC1", "enthalpy_of_homolysis_ev": 4.282}
{"bond": "C-C", "radicals_formed": "Cc1ccc([C]=O)cc1 + [CH]1CC1", "enthalpy_of_homolysis_ev": 4.127}
{"bond": "C-H", "radicals_formed": "[CH2]c1ccc(C(=O)C2CC2)cc1 + [H] (hydrogen atom)", "enthalpy_of_homolysis_ev": 3.853}
{"bond": "C-H", "radicals_formed": "Cc1[c]cc(C(=O)C2CC2)cc1 + [H] (hydrogen atom)", "enthalpy_of_homolysis_ev": 4.878}
{"bond": "C-H", "radicals_formed": "Cc1c[c]c(C(=O)C2CC2)cc1 + [H] (hydrogen atom)", "enthalpy_of_homolysis_ev": 4.810}
{"bond": "C-H", "radicals_formed": "Cc1ccc(C(=O)[C]2CC2)cc1 + [H] (hydrogen atom)", "enthalpy_of_homolysis_ev": 4.544}
{"bond": "C-H", "radicals_formed": "Cc1ccc(C(=O)C2[CH]C2)cc1 + [H] (hydrogen atom)", "enthalpy_of_homolysis_ev": 4.733}

CCc1cccc([N+](=O)[O-])c1C(C)=O:

{"bond": "C-C", "radicals_formed": "[CH3] (methyl radical) + [CH2]c1cccc([N+](=O)[O-])c1C(C)=O", "enthalpy_of_homolysis_ev": 3.424}
{"bond": "C-C", "radicals_formed": "[CH2]C (ethyl radical) + CC(=O)c1[c]cccc1[N+](=O)[O-]", "enthalpy_of_homolysis_ev": 4.504}
{"bond": "C-C", "radicals_formed": "CCc1[c]c([N+](=O)[O-])ccc1 + C[C]=O (acetyl radical)", "enthalpy_of_homolysis_ev": 4.093}
{"bond": "C-H", "radicals_formed": "[CH2]Cc1cccc([N+](=O)[O-])c1C(C)=O + [H] (hydrogen atom)", "enthalpy_of_homolysis_ev": 4.421}
{"bond": "C-H", "radicals_formed": "C[CH]c1cccc([N+](=O)[O-])c1C(C)=O + [H] (hydrogen atom)", "enthalpy_of_homolysis_ev": 3.834}
{"bond": "C-H", "radicals_formed": "CCc1[c]ccc([N+](=O)[O-])c1C(C)=O + [H] (hydrogen atom)", "enthalpy_of_homolysis_ev": 4.900}
{"bond": "C-H", "radicals_formed": "CCc1c[c]cc([N+](=O)[O-])c1C(C)=O + [H] (hydrogen atom)", "enthalpy_of_homolysis_ev": 4.924}
{"bond": "C-H", "radicals_formed": "CCc1cc[c]c([N+](=O)[O-])c1C(C)=O + [H] (hydrogen atom)", "enthalpy_of_homolysis_ev": 5.007}
{"bond": "C-H", "radicals_formed": "[CH2]C(=O)c1c(CC)cccc1[N+](=O)[O-] + [H] (hydrogen atom)", "enthalpy_of_homolysis_ev": 4.196}
{"bond": "C-N", "radicals_formed": "CCc1ccc[c]c1C(C)=O + O=[N+][O-]", "enthalpy_of_homolysis_ev": 2.972}

OB(O)n1cccc1:

{"bond": "B-O", "radicals_formed": "[OH] (hydroxyl radical) + O[B]n1cccc1", "enthalpy_of_homolysis_ev": 6.407}
{"bond": "B-N", "radicals_formed": "O[B]O + C1=C[N]C=C1", "enthalpy_of_homolysis_ev": 5.027}
{"bond": "O-H", "radicals_formed": "[O]B(O)n1cccc1 + [H] (hydrogen atom)", "enthalpy_of_homolysis_ev": 5.123}
{"bond": "C-H", "radicals_formed": "OB(O)n1[c]ccc1 + [H] (hydrogen atom)", "enthalpy_of_homolysis_ev": 5.118}
{"bond": "C-H", "radicals_formed": "OB(O)n1c[c]cc1 + [H] (hydrogen atom)", "enthalpy_of_homolysis_ev": 5.170}

CC(=O)CCSCc1cccs1:

{"bond": "C-C", "radicals_formed": "[CH3] (methyl radical) + O=[C]CCSCc1cccs1", "enthalpy_of_homolysis_ev": 3.707}
{"bond": "C-C", "radicals_formed": "C[C]=O (acetyl radical) + [CH2]CSCc1cccs1", "enthalpy_of_homolysis_ev": 3.619}
{"bond": "C-C", "radicals_formed": "[CH2]C(C)=O + [CH2]SCc1cccs1", "enthalpy_of_homolysis_ev": 3.405}
{"bond": "C-S", "radicals_formed": "[CH2]CC(C)=O + [S]Cc1cccs1", "enthalpy_of_homolysis_ev": 3.341}
{"bond": "C-S", "radicals_formed": "CC(=O)CC[S] + [CH2]c1cccs1", "enthalpy_of_homolysis_ev": 2.628}
{"bond": "C-C", "radicals_formed": "[CH2]SCCC(C)=O + [c]1cccs1", "enthalpy_of_homolysis_ev": 4.424}
{"bond": "C-H", "radicals_formed": "[CH2]C(=O)CCSCc1cccs1 + [H] (hydrogen atom)", "enthalpy_of_homolysis_ev": 4.203}
{"bond": "C-H", "radicals_formed": "CC(=O)[CH]CSCc1cccs1 + [H] (hydrogen atom)", "enthalpy_of_homolysis_ev": 3.907}
{"bond": "C-H", "radicals_formed": "CC(=O)C[CH]SCc1cccs1 + [H] (hydrogen atom)", "enthalpy_of_homolysis_ev": 4.078}
{"bond": "C-H", "radicals_formed": "CC(=O)CCS[CH]c1cccs1 + [H] (hydrogen atom)", "enthalpy_of_homolysis_ev": 3.564}
{"bond": "C-H", "radicals_formed": "CC(=O)CCSCc1[c]ccs1 + [H] (hydrogen atom)", "enthalpy_of_homolysis_ev": 5.026}
{"bond": "C-H", "radicals_formed": "CC(=O)CCSCc1c[c]cs1 + [H] (hydrogen atom)", "enthalpy_of_homolysis_ev": 4.985}
{"bond": "C-H", "radicals_formed": "CC(=O)CCSCc1cc[c]s1 + [H] (hydrogen atom)", "enthalpy_of_homolysis_ev": 5.092}

CC(=O)CCC(C)F:

{"bond": "C-C", "radicals_formed": "[CH3] (methyl radical) + CC(F)CC[C]=O", "enthalpy_of_homolysis_ev": 3.693}
{"bond": "C-C", "radicals_formed": "C[C]=O (acetyl radical) + [CH2]CC(C)F", "enthalpy_of_homolysis_ev": 3.678}
{"bond": "C-C", "radicals_formed": "[CH2]C(C)=O + [CH2]C(C)F", "enthalpy_of_homolysis_ev": 3.747}
{"bond": "C-C", "radicals_formed": "[CH2]CC(C)=O + C[CH]F", "enthalpy_of_homolysis_ev": 4.001}
{"bond": "C-C", "radicals_formed": "CC(=O)CC[CH]F + [CH3] (methyl radical)", "enthalpy_of_homolysis_ev": 4.035}
{"bond": "C-F", "radicals_formed": "C[CH]CCC(C)=O + [F] (fluorine atom)", "enthalpy_of_homolysis_ev": 5.053}
{"bond": "C-H", "radicals_formed": "[CH2]C(=O)CCC(C)F + [H] (hydrogen atom)", "enthalpy_of_homolysis_ev": 4.183}
{"bond": "C-H", "radicals_formed": "CC(=O)[CH]CC(C)F + [H] (hydrogen atom)", "enthalpy_of_homolysis_ev": 4.020}
{"bond": "C-H", "radicals_formed": "CC(=O)C[CH]C(C)F + [H] (hydrogen atom)", "enthalpy_of_homolysis_ev": 4.393}
{"bond": "C-H", "radicals_formed": "C[C](F)CCC(C)=O + [H] (hydrogen atom)", "enthalpy_of_homolysis_ev": 4.289}
{"bond": "C-H", "radicals_formed": "[CH2]C(F)CCC(C)=O + [H] (hydrogen atom)", "enthalpy_of_homolysis_ev": 4.479}

CC(=O)Oc1cccc(NCC(C)C)c1:

{"bond": "C-C", "radicals_formed": "[CH3] (methyl radical) + CC(C)CNc1cccc(O[C]=O)c1", "enthalpy_of_homolysis_ev": 3.993}
{"bond": "C-O", "radicals_formed": "C[C]=O (acetyl radical) + CC(C)CNc1cccc([O])c1", "enthalpy_of_homolysis_ev": 3.231}
{"bond": "C-O", "radicals_formed": "CC([O])=O + CC(C)CNc1c[c]ccc1", "enthalpy_of_homolysis_ev": 4.323}
{"bond": "C-N", "radicals_formed": "CC(=O)Oc1c[c]ccc1 + CC(C)C[NH]", "enthalpy_of_homolysis_ev": 4.361}
{"bond": "C-N", "radicals_formed": "CC(=O)Oc1cccc([NH])c1 + [CH2]C(C)C", "enthalpy_of_homolysis_ev": 3.206}
{"bond": "C-C", "radicals_formed": "[CH2]Nc1cccc(OC(C)=O)c1 + C[CH]C (isopropyl radical)", "enthalpy_of_homolysis_ev": 3.446}
{"bond": "C-C", "radicals_formed": "C[CH]CNc1cccc(OC(C)=O)c1 + [CH3] (methyl radical)", "enthalpy_of_homolysis_ev": 3.860}
{"bond": "C-H", "radicals_formed": "[CH2]C(=O)Oc1cccc(NCC(C)C)c1 + [H] (hydrogen atom)", "enthalpy_of_homolysis_ev": 4.266}
{"bond": "C-H", "radicals_formed": "CC(=O)Oc1[c]ccc(NCC(C)C)c1 + [H] (hydrogen atom)", "enthalpy_of_homolysis_ev": 4.983}
{"bond": "C-H", "radicals_formed": "CC(=O)Oc1c[c]cc(NCC(C)C)c1 + [H] (hydrogen atom)", "enthalpy_of_homolysis_ev": 4.882}
{"bond": "C-H", "radicals_formed": "CC(=O)Oc1cc[c]c(NCC(C)C)c1 + [H] (hydrogen atom)", "enthalpy_of_homolysis_ev": 4.897}
{"bond": "N-H", "radicals_formed": "CC(=O)Oc1cccc([N]CC(C)C)c1 + [H] (hydrogen atom)", "enthalpy_of_homolysis_ev": 3.814}
{"bond": "C-H", "radicals_formed": "CC(=O)Oc1cccc(N[CH]C(C)C)c1 + [H] (hydrogen atom)", "enthalpy_of_homolysis_ev": 3.965}
{"bond": "C-H", "radicals_formed": "C[C](C)CNc1cccc(OC(C)=O)c1 + [H] (hydrogen atom)", "enthalpy_of_homolysis_ev": 4.221}
{"bond": "C-H", "radicals_formed": "[CH2]C(C)CNc1cccc(OC(C)=O)c1 + [H] (hydrogen atom)", "enthalpy_of_homolysis_ev": 4.387}
{"bond": "C-H", "radicals_formed": "CC(=O)Oc1[c]c(NCC(C)C)ccc1 + [H] (hydrogen atom)", "enthalpy_of_homolysis_ev": 4.894}

Clc1cc2ccccc2[nH]1:

{"bond": "C-Cl", "radicals_formed": "[Cl] (chlorine atom) + [c]1cc2ccccc2[nH]1", "enthalpy_of_homolysis_ev": 4.403}
{"bond": "C-H", "radicals_formed": "Clc1[c]c2ccccc2[nH]1 + [H] (hydrogen atom)", "enthalpy_of_homolysis_ev": 5.252}
{"bond": "C-H", "radicals_formed": "Clc1cc2[c]cccc2[nH]1 + [H] (hydrogen atom)", "enthalpy_of_homolysis_ev": 4.913}
{"bond": "C-H", "radicals_formed": "Clc1cc2c[c]ccc2[nH]1 + [H] (hydrogen atom)", "enthalpy_of_homolysis_ev": 4.905}
{"bond": "C-H", "radicals_formed": "Clc1cc2cc[c]cc2[nH]1 + [H] (hydrogen atom)", "enthalpy_of_homolysis_ev": 4.904}
{"bond": "C-H", "radicals_formed": "Clc1cc2ccc[c]c2[nH]1 + [H] (hydrogen atom)", "enthalpy_of_homolysis_ev": 4.932}
{"bond": "N-H", "radicals_formed": "ClC1=Cc2ccccc2[N]1 + [H] (hydrogen atom)", "enthalpy_of_homolysis_ev": 3.878}

Cc1ccc(C2OC2c2ccc(Cl)cc2)cc1:

{"bond": "C-C", "radicals_formed": "[CH3] (methyl radical) + Clc1ccc(C2OC2c2cc[c]cc2)cc1", "enthalpy_of_homolysis_ev": 4.490}
{"bond": "C-C", "radicals_formed": "Cc1cc[c]cc1 + Clc1ccc(C2[CH]O2)cc1", "enthalpy_of_homolysis_ev": 4.797}
{"bond": "C-C", "radicals_formed": "Cc1ccc(C2[CH]O2)cc1 + Clc1cc[c]cc1", "enthalpy_of_homolysis_ev": 4.801}
{"bond": "C-Cl", "radicals_formed": "Cc1ccc(C2OC2c2cc[c]cc2)cc1 + [Cl] (chlorine atom)", "enthalpy_of_homolysis_ev": 4.212}
{"bond": "C-H", "radicals_formed": "[CH2]c1ccc(C2OC2c2ccc(Cl)cc2)cc1 + [H] (hydrogen atom)", "enthalpy_of_homolysis_ev": 3.869}
{"bond": "C-H", "radicals_formed": "Cc1[c]cc(C2OC2c2ccc(Cl)cc2)cc1 + [H] (hydrogen atom)", "enthalpy_of_homolysis_ev": 4.881}
{"bond": "C-H", "radicals_formed": "Cc1c[c]c(C2OC2c2ccc(Cl)cc2)cc1 + [H] (hydrogen atom)", "enthalpy_of_homolysis_ev": 4.924}
{"bond": "C-H", "radicals_formed": "Cc1ccc([C]2OC2c2ccc(Cl)cc2)cc1 + [H] (hydrogen atom)", "enthalpy_of_homolysis_ev": 4.195}
{"bond": "C-H", "radicals_formed": "Cc1ccc(C2O[C]2c2ccc(Cl)cc2)cc1 + [H] (hydrogen atom)", "enthalpy_of_homolysis_ev": 4.174}
{"bond": "C-H", "radicals_formed": "Cc1ccc(C2OC2c2[c]cc(Cl)cc2)cc1 + [H] (hydrogen atom)", "enthalpy_of_homolysis_ev": 4.947}
{"bond": "C-H", "radicals_formed": "Cc1ccc(C2OC2c2c[c]c(Cl)cc2)cc1 + [H] (hydrogen atom)", "enthalpy_of_homolysis_ev": 4.959}